Calculated isomers (isolated molecules, 298.15 K)

C13H16O3S (±0.7 kcal/mol):

isomer                                      enthalpy above the lowest of these (kcal/mol)
O=C(O[C@@]12CCCC[C@H]1CSC2)c1ccco1          0.0
CS(=O)(=O)[C@@H]1CCC(=O)[C@@H](c2ccccc2)C1  1.5
C=C(CO/C=C\c1ccc(C)cc1)S(C)(=O)=O           40.0

C6H10FN (±0.18 kcal/mol):

isomer        enthalpy above the lowest of these (kcal/mol)
C=CCN/C=C/CF  0.0
C=CCN/C=C\CF  0.7

C13H9F3O2 (±0.3 kcal/mol):

isomer                            enthalpy above the lowest of these (kcal/mol)
FC(F)(F)O/C=C\c1cccc(-c2ccco2)c1  0.0
FC(F)(F)O/C=C/c1cccc(-c2ccco2)c1  0.4

C6H7FO3 (±0.2 kcal/mol):

isomer                    enthalpy above the lowest of these (kcal/mol)
O=C[C@@H](/C=C/CF)C(=O)O  0.0
O=C[C@@H](/C=C\CF)C(=O)O  1.0

C15H28N2O (±0.3 kcal/mol):

isomer                                                     enthalpy above the lowest of these (kcal/mol)
CC(C)NC[C@@H]1C[C@@H]2CN[C@@H]3C[C@H](CO)[C@H]3[C@@H]2C1   0.0
CC(C)NC[C@@H]1C[C@@H]2CN[C@@H]3C[C@@H](CO)[C@H]3[C@@H]2C1  1.0
CC(C)NC[C@@H]1C[C@@H]2CN[C@H]3C[C@H](CO)[C@@H]3[C@@H]2C1   1.5
CC(C)NC[C@@H]1C[C@@H]2CN[C@@H]3C[C@@H](CO)[C@H]3[C@H]2C1   11.0

C3H4F2S (±0.3 kcal/mol):

isomer       enthalpy above the lowest of these (kcal/mol)
CC(=S)C(F)F  0.0
FC(F)/C=C/S  1.0

C8H10F2O (±0.2 kcal/mol):

isomer                enthalpy above the lowest of these (kcal/mol)
C=CC(=C)CO/C=C/C(F)F  0.0
C=CC(=C)CO/C=C\C(F)F  1.4

C8H13NO3 (±0.5 kcal/mol):

isomer                     enthalpy above the lowest of these (kcal/mol)
C=C(C)CC(=N)OCCC(=O)O      0.0
N=C(CCC(=O)O)OCC1CC1       9.5
C=C(C)COC(=N)CC(=O)OC      12.4
C=CCCOC(=N)CC(=O)OC        15.1
CC(=O)CCC(=N)OC[C@@H]1CO1  32.1